**Bond dissociation enthalpies, calculated (gas phase, 298.15 K, ±0.5 kcal/mol)**

**N#CC1NCCC1N**

bond,radicals formed,bond dissociation enthalpy (kcal/mol)
C-H,N#C[C]1NCCC1N + hydrogen atom ([H]),81.3
C-N,N#CC1[CH]CCN1 + amino radical ([NH2]),86.2
C-H,N#CC1N[CH]CC1N + hydrogen atom ([H]),92.0
C-H,N#CC1NCC[C]1N + hydrogen atom ([H]),92.7
N-H,N#CC1[N]CCC1N + hydrogen atom ([H]),95.1
C-H,N#CC1NC[CH]C1N + hydrogen atom ([H]),98.8
N-H,N#CC1NCCC1[NH] + hydrogen atom ([H]),101.1
C-C,[C]#N + NC1[CH]NCC1,112.7

**C=COC(C)C=CC(N)=O**

bond,radicals formed,bond dissociation enthalpy (kcal/mol)
C-O,C=C[O] + C[CH]C=CC(N)=O,50.3
C-C,C=CO[CH]C=CC(N)=O + methyl radical ([CH3]),71.6
C-H,C=CO[C](C)C=CC(N)=O + hydrogen atom ([H]),80.3
C-N,C=COC(C)C=C[C]=O + amino radical ([NH2]),98.6
C-C,C=CO[CH]C + [CH]=CC(N)=O,98.8
C-C,[CH]=CC(C)OC=C + N[C]=O,100.1
C-O,vinyl radical ([CH]=C) + CC([O])C=CC(N)=O,101.7
C-H,[CH2]C(C=CC(N)=O)OC=C + hydrogen atom ([H]),103.5
C-H,C=[C]OC(C)C=CC(N)=O + hydrogen atom ([H]),109.2
C-H,C=COC(C)C=[C]C(N)=O + hydrogen atom ([H]),109.7
C-H,C=COC(C)[C]=CC(N)=O + hydrogen atom ([H]),109.7
N-H,C=COC(C)C=CC([NH])=O + hydrogen atom ([H]),112.3
C-H,[CH]=COC(C)C=CC(N)=O + hydrogen atom ([H]),113.0

**NCNc1ccccc1**

bond,radicals formed,bond dissociation enthalpy (kcal/mol)
C-N,[CH2]N + [NH]c1ccccc1,69.1
C-N,amino radical ([NH2]) + [CH2]Nc1ccccc1,80.1
N-H,NC[N]c1ccccc1 + hydrogen atom ([H]),88.7
C-H,N[CH]Nc1ccccc1 + hydrogen atom ([H]),91.6
C-N,[NH]CN + phenyl radical ([c]1ccccc1),100.2
N-H,[NH]CNc1ccccc1 + hydrogen atom ([H]),101.5
C-H,NCNc1[c]cccc1 + hydrogen atom ([H]),112.0
C-H,NCNc1c[c]ccc1 + hydrogen atom ([H]),112.3
C-H,NCNc1cc[c]cc1 + hydrogen atom ([H]),113.7

**NC1CCCC1Cl**

bond,radicals formed,bond dissociation enthalpy (kcal/mol)
C-N,amino radical ([NH2]) + ClC1[CH]CCC1,83.3
C-Cl,NC1[CH]CCC1 + chlorine atom ([Cl]),84.6
C-H,N[C]1CCCC1Cl + hydrogen atom ([H]),86.5
C-H,NC1CCC[C]1Cl + hydrogen atom ([H]),95.4
C-H,NC1CC[CH]C1Cl + hydrogen atom ([H]),96.3
C-H,NC1C[CH]CC1Cl + hydrogen atom ([H]),97.0
C-H,NC1[CH]CCC1Cl + hydrogen atom ([H]),97.6
N-H,[NH]C1CCCC1Cl + hydrogen atom ([H]),100.6

**CC(=O)OCC=CC(=O)CS**

bond,radicals formed,bond dissociation enthalpy (kcal/mol)
C-S,[CH2]C(=O)C=CCOC(C)=O + sulfanyl radical ([SH]),68.8
C-O,CC([O])=O + [CH2]C=CC(=O)CS,70.6
C-C,CC(=O)OCC=C[C]=O + [CH2]S,76.8
C-H,CC(=O)O[CH]C=CC(=O)CS + hydrogen atom ([H]),79.5
C-H,CC(=O)OCC=CC(=O)[CH]S + hydrogen atom ([H]),81.4
S-H,CC(=O)OCC=CC(=O)C[S] + hydrogen atom ([H]),87.6
C-C,methyl radical ([CH3]) + O=[C]OCC=CC(=O)CS,95.0
C-C,[CH]=CCOC(C)=O + O=[C]CS,97.0
C-H,[CH2]C(=O)OCC=CC(=O)CS + hydrogen atom ([H]),98.5
C-O,acetyl radical (C[C]=O) + [O]CC=CC(=O)CS,99.9
C-C,[CH2]OC(C)=O + [CH]=CC(=O)CS,100.4
C-H,CC(=O)OC[C]=CC(=O)CS + hydrogen atom ([H]),109.6
C-H,CC(=O)OCC=[C]C(=O)CS + hydrogen atom ([H]),110.1

**NNc1cn[nH]c1**

bond,radicals formed,bond dissociation enthalpy (kcal/mol)
N-N,amino radical ([NH2]) + [NH]c1cn[nH]c1,50.8
N-H,N[N]c1cn[nH]c1 + hydrogen atom ([H]),73.9
N-H,[NH]Nc1cn[nH]c1 + hydrogen atom ([H]),79.9
C-N,[NH]N + [c]1cn[nH]c1,86.6
N-H,NNC1=C[N]N=C1 + hydrogen atom ([H]),92.3
C-H,NNc1[c][nH]nc1 + hydrogen atom ([H]),113.6
C-H,NNc1[c]n[nH]c1 + hydrogen atom ([H]),117.8

**Cc1ncc(C(=O)OC(C=NO)CS)cc1CCO**

bond,radicals formed,bond dissociation enthalpy (kcal/mol)
N-O,Cc1ncc(C(=O)OC(C=[N])CS)cc1CCO + hydroxyl radical ([OH]),62.7
C-C,Cc1ncc(C(=O)O[CH]C=NO)cc1CCO + [CH2]S,69.1
C-C,[CH2]c1cc(C(=O)OC(C=NO)CS)cnc1C + [CH2]O,75.1
C-O,Cc1ncc(C([O])=O)cc1CCO + ON=C[CH]CS,75.2
C-S,[CH2]C(C=NO)OC(=O)c1cnc(C)c(CCO)c1 + sulfanyl radical ([SH]),75.5
O-H,Cc1ncc(C(=O)OC(C=N[O])CS)cc1CCO + hydrogen atom ([H]),84.8
C-H,Cc1ncc(C(=O)O[C](C=NO)CS)cc1CCO + hydrogen atom ([H]),85.6
S-H,Cc1ncc(C(=O)OC(C=NO)C[S])cc1CCO + hydrogen atom ([H]),87.1
C-H,Cc1ncc(C(=O)OC(C=NO)CS)cc1[CH]CO + hydrogen atom ([H]),90.2
C-H,[CH2]c1ncc(C(=O)OC(C=NO)CS)cc1CCO + hydrogen atom ([H]),90.5
C-C,Cc1ncc(C(=O)O[CH]CS)cc1CCO + [CH]=NO,92.6
C-O,[CH2]Cc1cc(C(=O)OC(C=NO)CS)cnc1C + hydroxyl radical ([OH]),94.7
C-H,Cc1ncc(C(=O)OC([CH]S)C=NO)cc1CCO + hydrogen atom ([H]),94.9
C-H,Cc1ncc(C(=O)OC(C=NO)CS)cc1C[CH]O + hydrogen atom ([H]),95.5
C-C,methyl radical ([CH3]) + O=C(OC(C=NO)CS)c1cn[c]c(CCO)c1,99.6
C-O,Cc1ncc([C]=O)cc1CCO + [O]C(C=NO)CS,101.6
C-C,Cc1[c]cc(C(=O)OC(C=NO)CS)cn1 + [CH2]CO,103.4
C-H,Cc1ncc(C(=O)OC([C]=NO)CS)cc1CCO + hydrogen atom ([H]),105.7
O-H,Cc1ncc(C(=O)OC(C=NO)CS)cc1CC[O] + hydrogen atom ([H]),105.7
C-H,Cc1n[c]c(C(=O)OC(C=NO)CS)cc1CCO + hydrogen atom ([H]),107.6
C-C,Cc1nc[c]cc1CCO + O=[C]OC(C=NO)CS,108.3
C-H,Cc1ncc(C(=O)OC(C=NO)CS)[c]c1CCO + hydrogen atom ([H]),113.0